Bond lengths and angles, calculated (isolated molecules, atoms numbered as in the SMILES, hydrogens last)

N#C[C@H](CCN)c1ccco1

{"bond": "N1#C2", "length_angstrom": 1.156}
{"bond": "C2-C3", "length_angstrom": 1.465}
{"bond": "C3-C4", "length_angstrom": 1.538}
{"bond": "C4-C5", "length_angstrom": 1.520}
{"bond": "C5-N6", "length_angstrom": 1.462}
{"bond": "C3-C7", "length_angstrom": 1.492}
{"bond": "C7:C8", "length_angstrom": 1.355}
{"bond": "C8:C9", "length_angstrom": 1.434}
{"bond": "C9:C10", "length_angstrom": 1.353}
{"bond": "C10:O11", "length_angstrom": 1.363}
{"bond": "O11:C7", "length_angstrom": 1.361}
{"bond": "C3-H12", "length_angstrom": 1.093}
{"bond": "C4-H13", "length_angstrom": 1.091}
{"bond": "C4-H14", "length_angstrom": 1.090}
{"bond": "C5-H15", "length_angstrom": 1.091}
{"bond": "C5-H16", "length_angstrom": 1.094}
{"bond": "N6-H17", "length_angstrom": 1.012}
{"bond": "N6-H18", "length_angstrom": 1.010}
{"bond": "C8-H19", "length_angstrom": 1.076}
{"bond": "C9-H20", "length_angstrom": 1.075}
{"bond": "C10-H21", "length_angstrom": 1.074}

{"angle": "N1-C2-C3", "value_degrees": 178.0}
{"angle": "C2-C3-C4", "value_degrees": 110.2}
{"angle": "C2-C3-C7", "value_degrees": 109.5}
{"angle": "C4-C3-C7", "value_degrees": 112.3}
{"angle": "C3-C4-C5", "value_degrees": 112.3}
{"angle": "C4-C5-N6", "value_degrees": 110.0}
{"angle": "C3-C7-C8", "value_degrees": 134.1}
{"angle": "C3-C7-O11", "value_degrees": 115.3}
{"angle": "C8-C7-O11", "value_degrees": 110.6}
{"angle": "C7-C8-C9", "value_degrees": 106.0}
{"angle": "C8-C9-C10", "value_degrees": 106.1}
{"angle": "C9-C10-O11", "value_degrees": 110.6}
{"angle": "C10-O11-C7", "value_degrees": 106.6}

N#C[C@H](CCO)C(F)(F)F

{"bond": "N1#C2", "length_angstrom": 1.155}
{"bond": "C2-C3", "length_angstrom": 1.465}
{"bond": "C3-C4", "length_angstrom": 1.533}
{"bond": "C4-C5", "length_angstrom": 1.513}
{"bond": "C5-O6", "length_angstrom": 1.420}
{"bond": "C3-C7", "length_angstrom": 1.519}
{"bond": "C7-F8", "length_angstrom": 1.335}
{"bond": "C7-F9", "length_angstrom": 1.334}
{"bond": "C7-F10", "length_angstrom": 1.332}
{"bond": "C3-H11", "length_angstrom": 1.090}
{"bond": "C4-H12", "length_angstrom": 1.089}
{"bond": "C4-H13", "length_angstrom": 1.089}
{"bond": "C5-H14", "length_angstrom": 1.092}
{"bond": "C5-H15", "length_angstrom": 1.093}
{"bond": "O6-H16", "length_angstrom": 0.958}

{"angle": "N1-C2-C3", "value_degrees": 177.2}
{"angle": "C2-C3-C4", "value_degrees": 111.0}
{"angle": "C2-C3-C7", "value_degrees": 109.9}
{"angle": "C4-C3-C7", "value_degrees": 111.6}
{"angle": "C3-C4-C5", "value_degrees": 111.4}
{"angle": "C4-C5-O6", "value_degrees": 107.0}
{"angle": "C3-C7-F8", "value_degrees": 110.1}
{"angle": "C3-C7-F9", "value_degrees": 111.9}
{"angle": "C3-C7-F10", "value_degrees": 111.5}
{"angle": "F8-C7-F9", "value_degrees": 107.6}
{"angle": "F8-C7-F10", "value_degrees": 107.7}
{"angle": "F9-C7-F10", "value_degrees": 107.8}

N#C[C@H](CCO)CB(O)O

{"bond": "N1#C2", "length_angstrom": 1.157}
{"bond": "C2-C3", "length_angstrom": 1.467}
{"bond": "C3-C4", "length_angstrom": 1.543}
{"bond": "C4-C5", "length_angstrom": 1.510}
{"bond": "C5-O6", "length_angstrom": 1.430}
{"bond": "C3-C7", "length_angstrom": 1.531}
{"bond": "C7-B8", "length_angstrom": 1.585}
{"bond": "B8-O9", "length_angstrom": 1.363}
{"bond": "B8-O10", "length_angstrom": 1.359}
{"bond": "C3-H11", "length_angstrom": 1.092}
{"bond": "C4-H12", "length_angstrom": 1.089}
{"bond": "C4-H13", "length_angstrom": 1.091}
{"bond": "C5-H14", "length_angstrom": 1.093}
{"bond": "C5-H15", "length_angstrom": 1.091}
{"bond": "O6-H16", "length_angstrom": 0.958}
{"bond": "C7-H17", "length_angstrom": 1.093}
{"bond": "C7-H18", "length_angstrom": 1.093}
{"bond": "O9-H19", "length_angstrom": 0.960}
{"bond": "O10-H20", "length_angstrom": 0.965}

{"angle": "N1-C2-C3", "value_degrees": 178.8}
{"angle": "C2-C3-C4", "value_degrees": 109.6}
{"angle": "C2-C3-C7", "value_degrees": 111.8}
{"angle": "C4-C3-C7", "value_degrees": 112.6}
{"angle": "C3-C4-C5", "value_degrees": 111.6}
{"angle": "C4-C5-O6", "value_degrees": 106.1}
{"angle": "C3-C7-B8", "value_degrees": 114.3}
{"angle": "C7-B8-O9", "value_degrees": 116.3}
{"angle": "C7-B8-O10", "value_degrees": 125.8}
{"angle": "O9-B8-O10", "value_degrees": 117.9}

N#C[C@H](CCc1ccccc1)c1cccs1

{"bond": "N1#C2", "length_angstrom": 1.156}
{"bond": "C2-C3", "length_angstrom": 1.467}
{"bond": "C3-C4", "length_angstrom": 1.540}
{"bond": "C4-C5", "length_angstrom": 1.530}
{"bond": "C5-C6", "length_angstrom": 1.505}
{"bond": "C6:C7", "length_angstrom": 1.394}
{"bond": "C7:C8", "length_angstrom": 1.392}
{"bond": "C8:C9", "length_angstrom": 1.390}
{"bond": "C9:C10", "length_angstrom": 1.392}
{"bond": "C10:C11", "length_angstrom": 1.390}
{"bond": "C3-C12", "length_angstrom": 1.505}
{"bond": "C12:C13", "length_angstrom": 1.366}
{"bond": "C13:C14", "length_angstrom": 1.423}
{"bond": "C14:C15", "length_angstrom": 1.363}
{"bond": "C15:S16", "length_angstrom": 1.714}
{"bond": "C11:C6", "length_angstrom": 1.396}
{"bond": "S16:C12", "length_angstrom": 1.721}
{"bond": "C3-H17", "length_angstrom": 1.094}
{"bond": "C4-H18", "length_angstrom": 1.091}
{"bond": "C4-H19", "length_angstrom": 1.091}
{"bond": "C5-H20", "length_angstrom": 1.091}
{"bond": "C5-H21", "length_angstrom": 1.091}
{"bond": "C7-H22", "length_angstrom": 1.083}
{"bond": "C8-H23", "length_angstrom": 1.081}
{"bond": "C9-H24", "length_angstrom": 1.081}
{"bond": "C10-H25", "length_angstrom": 1.081}
{"bond": "C11-H26", "length_angstrom": 1.083}
{"bond": "C13-H27", "length_angstrom": 1.080}
{"bond": "C14-H28", "length_angstrom": 1.078}
{"bond": "C15-H29", "length_angstrom": 1.076}

{"angle": "N1-C2-C3", "value_degrees": 178.3}
{"angle": "C2-C3-C4", "value_degrees": 110.0}
{"angle": "C2-C3-C12", "value_degrees": 109.9}
{"angle": "C4-C3-C12", "value_degrees": 112.4}
{"angle": "C3-C4-C5", "value_degrees": 113.2}
{"angle": "C4-C5-C6", "value_degrees": 112.4}
{"angle": "C5-C6-C7", "value_degrees": 120.9}
{"angle": "C5-C6-C11", "value_degrees": 120.4}
{"angle": "C7-C6-C11", "value_degrees": 118.7}
{"angle": "C6-C7-C8", "value_degrees": 120.7}
{"angle": "C7-C8-C9", "value_degrees": 120.1}
{"angle": "C8-C9-C10", "value_degrees": 119.6}
{"angle": "C9-C10-C11", "value_degrees": 120.1}
{"angle": "C10-C11-C6", "value_degrees": 120.8}

N#C[C@H](CCl)C[C@@H]1CO1

{"bond": "N1#C2", "length_angstrom": 1.156}
{"bond": "C2-C3", "length_angstrom": 1.468}
{"bond": "C3-C4", "length_angstrom": 1.530}
{"bond": "C4-Cl5", "length_angstrom": 1.780}
{"bond": "C3-C6", "length_angstrom": 1.536}
{"bond": "C6-C7", "length_angstrom": 1.500}
{"bond": "C7-C8", "length_angstrom": 1.460}
{"bond": "C8-O9", "length_angstrom": 1.430}
{"bond": "O9-C7", "length_angstrom": 1.434}
{"bond": "C3-H10", "length_angstrom": 1.091}
{"bond": "C4-H11", "length_angstrom": 1.085}
{"bond": "C4-H12", "length_angstrom": 1.085}
{"bond": "C6-H13", "length_angstrom": 1.089}
{"bond": "C6-H14", "length_angstrom": 1.091}
{"bond": "C7-H15", "length_angstrom": 1.085}
{"bond": "C8-H16", "length_angstrom": 1.082}
{"bond": "C8-H17", "length_angstrom": 1.083}

{"angle": "N1-C2-C3", "value_degrees": 178.5}
{"angle": "C2-C3-C4", "value_degrees": 108.5}
{"angle": "C2-C3-C6", "value_degrees": 110.4}
{"angle": "C4-C3-C6", "value_degrees": 113.5}
{"angle": "C3-C4-Cl5", "value_degrees": 110.0}
{"angle": "C3-C6-C7", "value_degrees": 113.2}
{"angle": "C6-C7-C8", "value_degrees": 121.2}
{"angle": "C6-C7-O9", "value_degrees": 116.0}
{"angle": "C8-C7-O9", "value_degrees": 59.2}
{"angle": "C7-C8-O9", "value_degrees": 59.5}
{"angle": "C8-O9-C7", "value_degrees": 61.3}

N#CC(CCl)CCl

{"bond": "N1#C2", "length_angstrom": 1.156}
{"bond": "C2-C3", "length_angstrom": 1.467}
{"bond": "C3-C4", "length_angstrom": 1.524}
{"bond": "C4-Cl5", "length_angstrom": 1.778}
{"bond": "C3-C6", "length_angstrom": 1.527}
{"bond": "C6-Cl7", "length_angstrom": 1.778}
{"bond": "C3-H8", "length_angstrom": 1.093}
{"bond": "C4-H9", "length_angstrom": 1.085}
{"bond": "C4-H10", "length_angstrom": 1.085}
{"bond": "C6-H11", "length_angstrom": 1.085}
{"bond": "C6-H12", "length_angstrom": 1.085}

{"angle": "N1-C2-C3", "value_degrees": 178.6}
{"angle": "C2-C3-C4", "value_degrees": 111.3}
{"angle": "C2-C3-C6", "value_degrees": 108.5}
{"angle": "C4-C3-C6", "value_degrees": 113.8}
{"angle": "C3-C4-Cl5", "value_degrees": 111.9}
{"angle": "C3-C6-Cl7", "value_degrees": 110.4}